Distorted molecules: calculated positions (Å) and forces (eV/Å, ±0.009); atoms in the order of the SMILES, hydrogens last

## CSCC(=O)OC(=O)CCc1ccccc1

Energy above the relaxed shape: 7.488 eV

atom x y z Fx Fy Fz
C1 -2.197 1.265 -3.605 1.438 -5.481 -4.297
S2 -0.886 0.196 -2.703 -1.864 1.122 0.490
C3 -1.932 -0.166 -1.120 -0.369 2.987 -1.801
C4 -2.161 1.137 -0.377 -3.010 6.917 -2.528
O5 -3.042 2.120 -0.705 4.811 -6.335 1.907
O6 -1.081 1.605 0.476 -1.940 -2.684 0.620
C7 -1.080 0.733 1.564 -0.560 -2.083 1.546
O8 -1.948 -0.171 1.765 2.938 3.535 -1.111
C9 0.112 1.032 2.565 -2.404 8.690 -8.023
C10 1.487 0.933 1.967 -6.671 5.834 -5.916
C11 1.601 -0.158 1.121 3.199 -5.946 -2.118
C12 2.010 -1.361 1.894 -1.900 0.555 -2.888
C13 2.110 -2.598 1.219 1.094 1.800 -1.292
C14 2.128 -2.629 -0.273 -0.451 0.976 8.235
C15 1.827 -1.502 -0.869 -0.160 0.265 -4.543
C16 1.583 -0.299 -0.356 -1.711 5.380 4.447
H17 -2.402 2.092 -3.076 -0.808 2.875 1.729
H18 -3.085 0.526 -3.782 1.406 1.728 0.489
H19 -1.730 1.454 -4.702 -1.015 -0.183 2.737
H20 -2.900 -0.450 -1.526 0.211 -0.821 0.509
H21 -1.277 -0.766 -0.573 0.264 -1.585 0.812
H22 -0.018 0.514 3.290 -1.580 -6.895 8.779
H23 -0.299 2.145 2.973 1.738 -2.468 -1.112
H24 2.109 1.406 2.532 4.655 1.712 3.305
H25 1.296 2.061 0.963 0.790 -2.594 2.474
H26 1.997 -1.270 2.981 0.282 -0.268 -0.298
H27 2.423 -3.366 1.887 -0.033 -1.171 -0.253
H28 2.284 -3.483 -0.731 0.758 -3.877 -2.261
H29 1.811 -1.593 -1.938 -0.118 0.311 -0.609
H30 1.231 0.668 -0.936 1.013 -2.292 0.969

Bond to hydrogen, length, relaxed length, force on H away from its neighbour:
C1–H17 1.003 1.087 3.448
C1–H18 1.169 1.087 -2.235
C1–H19 1.207 1.088 -2.909
C3–H20 1.087 1.088 -0.163
C3–H21 1.043 1.086 1.503
C9–H22 0.900 1.087 11.263
C9–H23 1.255 1.091 -3.120
C10–H24 0.964 1.090 5.779
C10–H25 1.522 1.089 -3.653
C12–H26 1.091 1.084 -0.323
C13–H27 1.065 1.080 0.676
C14–H28 0.982 1.080 4.549
C15–H29 1.073 1.082 0.582
C16–H30 1.181 1.082 -2.654

## CP(C)/C=C/[C@H]1C[C@@H]1S(C)(=O)=O

Energy above the relaxed shape: 0.852 eV

atom x y z Fx Fy Fz
C1 -0.570 -4.080 -0.721 -0.547 0.091 -0.486
P2 -0.793 -2.884 0.658 -0.466 -0.377 -0.771
C3 0.684 -3.455 1.467 -0.017 4.531 4.678
C4 -0.186 -1.389 -0.164 0.136 -0.016 0.069
C5 -0.885 -0.249 -0.163 -0.059 -0.031 0.041
C6 -0.453 0.994 -0.821 0.015 -0.020 -0.015
C7 -1.470 1.940 -1.395 -0.017 0.005 0.023
C8 -0.755 2.306 -0.130 -0.014 0.002 -0.021
S9 0.437 3.585 -0.231 0.046 -0.030 0.012
C10 1.635 3.111 0.977 -0.008 0.017 -0.016
O11 -0.168 4.808 0.204 -0.021 0.020 0.006
O12 1.055 3.504 -1.524 -0.011 0.001 -0.001
H13 -1.307 -3.882 -1.498 0.013 -0.118 -0.124
H14 0.430 -4.019 -1.154 -0.023 0.038 0.037
H15 -0.731 -5.092 -0.348 -0.001 0.040 0.029
H16 0.583 -4.309 2.059 -0.142 -1.734 0.322
H17 0.826 -2.605 2.449 -0.414 -2.088 -2.487
H18 1.608 -3.304 1.015 1.492 -0.322 -1.286
H19 0.772 -1.421 -0.683 -0.007 -0.003 -0.002
H20 -1.844 -0.218 0.351 0.031 0.004 -0.004
H21 0.491 0.960 -1.349 0.007 -0.002 -0.002
H22 -2.514 1.685 -1.297 0.005 -0.001 -0.004
H23 -1.188 2.474 -2.289 0.006 0.004 -0.010
H24 -1.299 2.296 0.804 -0.003 0.001 0.004
H25 2.052 2.146 0.705 0.008 -0.004 -0.003
H26 2.403 3.881 0.960 -0.004 -0.010 -0.004
H27 1.158 3.077 1.952 -0.005 -0.001 0.014

Bond to hydrogen, length, relaxed length, force on H away from its neighbour:
C1–H13 1.089 1.089 0.058
C1–H14 1.091 1.091 -0.034
C1–H15 1.091 1.091 -0.027
C3–H16 1.044 1.090 1.615
C3–H17 1.307 1.089 -3.273
C3–H18 1.040 1.091 1.838
C4–H19 1.090 1.090 -0.005
C5–H20 1.089 1.089 -0.029
C6–H21 1.082 1.082 0.007
C7–H22 1.079 1.079 -0.005
C7–H23 1.079 1.079 0.012
C8–H24 1.081 1.081 0.005
C10–H25 1.086 1.086 0.007
C10–H26 1.088 1.088 -0.010
C10–H27 1.086 1.086 0.015